Computed electron affinities of radicals (gas phase, 298.15 K, machine-learned potential, ±0.5 kcal/mol):

radical: anion, electron affinity (kcal/mol)
CCC(N)[CH]C(N)=O: CCC(N)[CH-]C(N)=O, 37.4
CCC(N)CC([NH])=O: CCC(N)CC([NH-])=O, 69.0
CCC([NH])CC1CC1: CCC([NH-])CC1CC1, 22.3
CCC([NH])CCN: CCC([NH-])CCN, 28.8
CCC(N)CC[NH]: CCC(N)CC[NH-], 24.2
CCC([NH])CF: CCC([NH-])CF, 26.8
CCC([NH])CNC(C)=O: CCC([NH-])CNC(C)=O, 36.1
CCC(N)C[N]C(C)=O: CCC(N)C[N-]C(C)=O, 64.9
[CH2]C(=O)NCC(N)CC: [CH2-]C(=O)NCC(N)CC, 37.4
CCC([NH])COC(C)=O: CCC([NH-])COC(C)=O, 27.6
[CH2]C(=O)OCC(N)CC: [CH2-]C(=O)OCC(N)CC, 45.4